## Calculated conformers (gas phase, atoms numbered as in the SMILES, hydrogens last, machine-learned potential, ±0.1 kcal/mol)

### O/N=C/c1nccc(C(F)F)c1NO

conformer: shape | relative energy (kcal/mol)
- 1: H15-O1-N2-C3 178°; N2-C3-C4-N5 179°; C7-C8-C9-F10 -7°; C8-C12-N13-O14 41°; C12-N13-O14-H21 -118°; hydrogen bond N13-H···N2 1.93 Å | 0.00
- 2: H15-O1-N2-C3 177°; N2-C3-C4-N5 175°; C7-C8-C9-F10 86°; C8-C12-N13-O14 45°; C12-N13-O14-H21 58°; hydrogen bond N13-H···N2 1.94 Å | 2.33
- 3: H15-O1-N2-C3 178°; N2-C3-C4-N5 176°; C7-C8-C9-F10 -138°; C8-C12-N13-O14 46°; C12-N13-O14-H21 -109°; hydrogen bond N13-H···N2 1.93 Å | 2.42
- 4: H15-O1-N2-C3 178°; N2-C3-C4-N5 -173°; C7-C8-C9-F10 0°; C8-C12-N13-O14 114°; C12-N13-O14-H21 94°; hydrogen bond O14-H···N2 1.89 Å | 2.55

### O/N=C\c1ncccc1C(F)F

- 1: H13-O1-N2-C3 -2°; N2-C3-C4-N5 4°; C8-C9-C10-F11 110°; hydrogen bond O1-H···N5 1.73 Å | 0.00
- 2: H13-O1-N2-C3 177°; N2-C3-C4-N5 -126°; C8-C9-C10-F11 58° | 1.34

### O/N=C/c1ncccc1[C@@H](O)[C@@]12CCCCC[C@@H]1C2

- 1: H20-O1-N2-C3 -179°; N2-C3-C4-N5 -168°; C8-C9-C10-O11 125°; C9-C10-O11-H26 65°; C9-C10-C12-C13 -175°; hydrogen bond O11-H···N2 1.82 Å | 0.00
- 2: H20-O1-N2-C3 179°; N2-C3-C4-N5 154°; C8-C9-C10-O11 -101°; C9-C10-O11-H26 -73°; C9-C10-C12-C13 63°; hydrogen bond O11-H···N2 2.00 Å | 0.77
- 3: H20-O1-N2-C3 180°; N2-C3-C4-N5 -178°; C8-C9-C10-O11 130°; C9-C10-O11-H26 69°; C9-C10-C12-C13 -176°; hydrogen bond O11-H···N2 1.84 Å | 1.39
- 4: H20-O1-N2-C3 179°; N2-C3-C4-N5 159°; C8-C9-C10-O11 -32°; C9-C10-O11-H26 -68°; C9-C10-C12-C13 -58° | 1.89
- 5: H20-O1-N2-C3 -180°; N2-C3-C4-N5 165°; C8-C9-C10-O11 -52°; C9-C10-O11-H26 -69°; C9-C10-C12-C13 60° | 2.17

### O/N=C/c1ncccc1[C@@H](O)[C@]12CCCCC[C@@H]1C2

- 1: H20-O1-N2-C3 180°; N2-C3-C4-N5 -159°; C8-C9-C10-O11 127°; C9-C10-O11-H26 54°; C9-C10-C12-C13 -81°; hydrogen bond O11-H···N2 1.80 Å | 0.00
- 2: H20-O1-N2-C3 -178°; N2-C3-C4-N5 -165°; C8-C9-C10-O11 -50°; C9-C10-O11-H26 -59°; C9-C10-C12-C13 -93° | 1.26
- 3: H20-O1-N2-C3 179°; N2-C3-C4-N5 165°; C8-C9-C10-O11 -40°; C9-C10-O11-H26 -175°; C9-C10-C12-C13 -70° | 1.26
- 4: H20-O1-N2-C3 180°; N2-C3-C4-N5 -171°; C8-C9-C10-O11 134°; C9-C10-O11-H26 56°; C9-C10-C12-C13 -69°; hydrogen bond O11-H···N2 1.77 Å | 2.11
- 5: H20-O1-N2-C3 180°; N2-C3-C4-N5 165°; C8-C9-C10-O11 -41°; C9-C10-O11-H26 -162°; C9-C10-C12-C13 -75° | 2.93

### O/N=C/c1ncccc1[C@@H](O)[C@]12CCCCC[C@H]1C2

- 1: H20-O1-N2-C3 -179°; N2-C3-C4-N5 -175°; C8-C9-C10-O11 -29°; C9-C10-O11-H26 168°; C9-C10-C12-C13 169° | 0.00
- 2: H20-O1-N2-C3 177°; N2-C3-C4-N5 157°; C8-C9-C10-O11 -30°; C9-C10-O11-H26 172°; C9-C10-C12-C13 -47° | 1.56
- 3: H20-O1-N2-C3 -179°; N2-C3-C4-N5 -167°; C8-C9-C10-O11 -50°; C9-C10-O11-H26 -68°; C9-C10-C12-C13 57° | 2.48
- 4: H20-O1-N2-C3 -178°; N2-C3-C4-N5 -174°; C8-C9-C10-O11 138°; C9-C10-O11-H26 57°; C9-C10-C12-C13 -59°; hydrogen bond O11-H···N2 1.79 Å | 3.09
- 5: H20-O1-N2-C3 -179°; N2-C3-C4-N5 -172°; C8-C9-C10-O11 130°; C9-C10-O11-H26 65°; C9-C10-C12-C13 176°; hydrogen bond O11-H···N2 1.81 Å | 3.19

### O/N=C/c1ncccc1CSc1nncs1

- 1: H17-O1-N2-C3 -179°; N2-C3-C4-N5 -175°; C8-C9-C10-S11 105°; C9-C10-S11-C12 -84°; C10-S11-C12-N13 -5° | 0.00
- 2: H17-O1-N2-C3 -180°; N2-C3-C4-N5 179°; C8-C9-C10-S11 -95°; C9-C10-S11-C12 -170°; C10-S11-C12-N13 0° | 2.83